**Reaction enthalpies from bond strengths, computed (gas phase, 298.15 K, bond dissociation enthalpies in kJ/mol, ±2 kJ/mol)**

O=[N+]([O-])c1nccc(CO)n1 + hydrogen bromide, Br → O=[N+]([O-])c1nccc(Br)n1 + methanol, CO; broken C-C in O=[N+]([O-])c1nccc(CO)n1 413.8, Br-H in hydrogen bromide, Br 364.7; formed C-Br in O=[N+]([O-])c1nccc(Br)n1 321.0, C-H in methanol, CO 401.6; ΔH 778.5 - 722.6 = 55.9 kJ/mol

O=[N+]([O-])c1nccc(S)n1 + chloromethane, CCl → methane, C + O=[N+]([O-])c1ncc(Cl)c(S)n1; broken H-C in O=[N+]([O-])c1nccc(S)n1 485.7, C-Cl in chloromethane, CCl 349.7; formed H-C in methane, C 438.0, C-Cl in O=[N+]([O-])c1ncc(Cl)c(S)n1 408.8; ΔH 835.4 - 846.8 = -11.4 kJ/mol